Conformers (calculated, isolated molecules, atoms numbered as in the SMILES, hydrogens last, ±0.4 kJ/mol)

C=CC[C@@H]1C[C@H]1/C=C/c1ccc(Cl)cc1

| conformer | shape | relative energy (kJ/mol) |
| --- | --- | --- |
| 1 | C1-C2-C3-C4 117°; C2-C3-C4-C5 -85°; C5-C6-C7-C8 -150°; C7-C8-C9-C10 162° | 0.0 |
| 2 | C1-C2-C3-C4 -5°; C2-C3-C4-C5 151°; C5-C6-C7-C8 81°; C7-C8-C9-C10 -9° | 3.2 |
| 3 | C1-C2-C3-C4 123°; C2-C3-C4-C5 153°; C5-C6-C7-C8 -8°; C7-C8-C9-C10 13° | 4.3 |
| 4 | C1-C2-C3-C4 3°; C2-C3-C4-C5 -83°; C5-C6-C7-C8 -12°; C7-C8-C9-C10 13° | 4.8 |
| 5 | C1-C2-C3-C4 119°; C2-C3-C4-C5 -82°; C5-C6-C7-C8 54°; C7-C8-C9-C10 12° | 6.9 |

C=CC[C@@H]1C[C@H]1/C=C\c1ccc(Cl)cc1

| conformer | shape | relative energy (kJ/mol) |
| --- | --- | --- |
| 1 | C1-C2-C3-C4 -2°; C2-C3-C4-C5 154°; C5-C6-C7-C8 -152°; C7-C8-C9-C10 141° | 0.0 |
| 2 | C1-C2-C3-C4 120°; C2-C3-C4-C5 155°; C5-C6-C7-C8 -151°; C7-C8-C9-C10 -43° | 4.2 |
| 3 | C1-C2-C3-C4 117°; C2-C3-C4-C5 43°; C5-C6-C7-C8 124°; C7-C8-C9-C10 34° | 10.5 |
| 4 | C1-C2-C3-C4 119°; C2-C3-C4-C5 152°; C5-C6-C7-C8 -46°; C7-C8-C9-C10 148° | 10.6 |

C=CC[C@@H]1C[C@@H]1/C=C/c1ccc(OC)cc1

| conformer | shape | relative energy (kJ/mol) |
| --- | --- | --- |
| 1 | C1-C2-C3-C4 -5°; C2-C3-C4-C5 155°; C5-C6-C7-C8 18°; C7-C8-C9-C10 -172°; C11-C12-O13-C14 0° | 0.0 |
| 2 | C1-C2-C3-C4 -5°; C2-C3-C4-C5 152°; C5-C6-C7-C8 18°; C7-C8-C9-C10 22°; C11-C12-O13-C14 -1° | 0.5 |
| 3 | C1-C2-C3-C4 -121°; C2-C3-C4-C5 -85°; C5-C6-C7-C8 150°; C7-C8-C9-C10 -174°; C11-C12-O13-C14 -1° | 0.6 |
| 4 | C1-C2-C3-C4 -7°; C2-C3-C4-C5 152°; C5-C6-C7-C8 145°; C7-C8-C9-C10 11°; C11-C12-O13-C14 1° | 0.6 |
| 5 | C1-C2-C3-C4 -122°; C2-C3-C4-C5 151°; C5-C6-C7-C8 15°; C7-C8-C9-C10 -161°; C11-C12-O13-C14 -180° | 0.7 |

C=CC[C@@H]1C[C@@H]1/C=C\c1ccc(OC)cc1

| conformer | shape | relative energy (kJ/mol) |
| --- | --- | --- |
| 1 | C1-C2-C3-C4 -115°; C2-C3-C4-C5 158°; C5-C6-C7-C8 167°; C7-C8-C9-C10 37°; C11-C12-O13-C14 180° | 0.0 |
| 2 | C1-C2-C3-C4 5°; C2-C3-C4-C5 -86°; C5-C6-C7-C8 170°; C7-C8-C9-C10 -148°; C11-C12-O13-C14 -179° | 0.9 |
| 3 | C1-C2-C3-C4 5°; C2-C3-C4-C5 -87°; C5-C6-C7-C8 170°; C7-C8-C9-C10 -147°; C11-C12-O13-C14 1° | 1.0 |
| 4 | C1-C2-C3-C4 0°; C2-C3-C4-C5 157°; C5-C6-C7-C8 153°; C7-C8-C9-C10 41°; C11-C12-O13-C14 1° | 1.4 |
| 5 | C1-C2-C3-C4 120°; C2-C3-C4-C5 -88°; C5-C6-C7-C8 172°; C7-C8-C9-C10 34°; C11-C12-O13-C14 1° | 2.0 |

C=CC[C@@H]1C[C@H]1/C=C\c1ccc(OC)cc1

| conformer | shape | relative energy (kJ/mol) |
| --- | --- | --- |
| 1 | C1-C2-C3-C4 -2°; C2-C3-C4-C5 154°; C5-C6-C7-C8 -154°; C7-C8-C9-C10 143°; C11-C12-O13-C14 179° | 0.0 |
| 2 | C1-C2-C3-C4 -118°; C2-C3-C4-C5 154°; C5-C6-C7-C8 -157°; C7-C8-C9-C10 142°; C11-C12-O13-C14 179° | 1.2 |
| 3 | C1-C2-C3-C4 119°; C2-C3-C4-C5 -83°; C5-C6-C7-C8 -165°; C7-C8-C9-C10 147°; C11-C12-O13-C14 0° | 5.0 |
| 4 | C1-C2-C3-C4 -120°; C2-C3-C4-C5 -84°; C5-C6-C7-C8 116°; C7-C8-C9-C10 36°; C11-C12-O13-C14 -1° | 7.7 |
| 5 | C1-C2-C3-C4 116°; C2-C3-C4-C5 43°; C5-C6-C7-C8 124°; C7-C8-C9-C10 32°; C11-C12-O13-C14 -179° | 9.8 |

C=CC/C=C/[C@@H]1C[C@H]1C(=C)C

| conformer | shape | relative energy (kJ/mol) |
| --- | --- | --- |
| 1 | C1-C2-C3-C4 10°; C2-C3-C4-C5 -113°; C4-C5-C6-C7 -144°; C7-C8-C9-C10 92° | 0.0 |
| 2 | C1-C2-C3-C4 118°; C2-C3-C4-C5 118°; C4-C5-C6-C7 -18°; C7-C8-C9-C10 -20° | 1.8 |
| 3 | C1-C2-C3-C4 -10°; C2-C3-C4-C5 116°; C4-C5-C6-C7 94°; C7-C8-C9-C10 -20° | 2.7 |
| 4 | C1-C2-C3-C4 -10°; C2-C3-C4-C5 116°; C4-C5-C6-C7 96°; C7-C8-C9-C10 95° | 4.0 |